# Bond dissociation enthalpy by substituent, computed (isolated molecules, 298.15 K, from a machine-learned potential, ±2 kJ/mol)

substituent: molecule, product, bond dissociation enthalpy (kJ/mol)
H: CNC(=O)NCCl, C[N]C(=O)NCCl + [H], 429.0
mercapto: O=C(NCS)NCCl, O=C([N]CS)NCCl + [H], 429.3
methyl: CCNC(=O)NCCl, CC[N]C(=O)NCCl + [H], 431.8
methylthio: CSCNC(=O)NCCl, CSC[N]C(=O)NCCl + [H], 431.9
tert-butyl: CC(C)(C)CNC(=O)NCCl, CC(C)(C)C[N]C(=O)NCCl + [H], 432.6
amino: NCNC(=O)NCCl, NC[N]C(=O)NCCl + [H], 432.7
ethyl: CCCNC(=O)NCCl, CCC[N]C(=O)NCCl + [H], 433.2
ethynyl: C#CCNC(=O)NCCl, C#CC[N]C(=O)NCCl + [H], 433.5
cyano: N#CCNC(=O)NCCl, N#CC[N]C(=O)NCCl + [H], 433.7
isopropyl: CC(C)CNC(=O)NCCl, CC(C)C[N]C(=O)NCCl + [H], 433.7
vinyl: C=CCNC(=O)NCCl, C=CC[N]C(=O)NCCl + [H], 434.1
carbamoyl: NC(=O)CNC(=O)NCCl, NC(=O)C[N]C(=O)NCCl + [H], 434.3
hydroxymethyl: O=C(NCCl)NCCO, O=C([N]CCO)NCCl + [H], 434.5
trifluoromethyl: O=C(NCCl)NCC(F)(F)F, O=C([N]CC(F)(F)F)NCCl + [H], 436.5
bromo: O=C(NCCl)NCBr, O=C([N]CBr)NCCl + [H], 437.1
dimethylamino: CN(C)CNC(=O)NCCl, CN(C)C[N]C(=O)NCCl + [H], 442.0
acetyl: CC(=O)CNC(=O)NCCl, CC(=O)C[N]C(=O)NCCl + [H], 442.3
carboxy: O=C(O)CNC(=O)NCCl, O=C(O)C[N]C(=O)NCCl + [H], 442.5
acetamido: CC(=O)NCNC(=O)NCCl, CC(=O)NC[N]C(=O)NCCl + [H], 443.3
methylsulfonyl: CS(=O)(=O)CNC(=O)NCCl, CS(=O)(=O)C[N]C(=O)NCCl + [H], 446.3

dimethylamino: C=CCC(=O)OCN(C)C, [CH2]C=C + CN(C)CO[C]=O, 319.8
methoxy: C=CCC(=O)OCOC, [CH2]C=C + COCO[C]=O, 322.7
4-aminophenyl: C=CCC(=O)OCc1ccc(N)cc1, [CH2]C=C + Nc1ccc(CO[C]=O)cc1, 325.0
cyclopropyl: C=CCC(=O)OCC1CC1, [CH2]C=C + O=[C]OCC1CC1, 326.1
ethyl: C=CCC(=O)OCCC, [CH2]C=C + CCCO[C]=O, 326.3
methyl: C=CCC(=O)OCC, [CH2]C=C + CCO[C]=O, 326.5
aminomethyl: C=CCC(=O)OCCN, [CH2]C=C + NCCO[C]=O, 326.6
phenyl: C=CCC(=O)OCc1ccccc1, [CH2]C=C + O=[C]OCc1ccccc1, 327.1
vinyl: C=CCOC(=O)CC=C, C=CCO[C]=O + [CH2]C=C, 327.5
benzyl: C=CCC(=O)OCCc1ccccc1, [CH2]C=C + O=[C]OCCc1ccccc1, 327.8
amino: C=CCC(=O)OCN, [CH2]C=C + NCO[C]=O, 327.9
silyl: C=CCC(=O)OC[SiH3], [CH2]C=C + O=[C]OC[SiH3], 328.2
hydroxymethyl: C=CCC(=O)OCCO, [CH2]C=C + O=[C]OCCO, 328.7
chloro: C=CCC(=O)OCCl, [CH2]C=C + O=[C]OCCl, 331.7
mercapto: C=CCC(=O)OCS, [CH2]C=C + O=[C]OCS, 331.7
hydroxy: C=CCC(=O)OCO, [CH2]C=C + O=[C]OCO, 332.2
dihydroxyboryl: C=CCC(=O)OCB(O)O, [CH2]C=C + O=[C]OCB(O)O, 332.9
trifluoromethyl: C=CCC(=O)OCC(F)(F)F, [CH2]C=C + O=[C]OCC(F)(F)F, 335.2
methoxycarbonyl: C=CCC(=O)OCC(=O)OC, [CH2]C=C + COC(=O)CO[C]=O, 335.8
formyl: C=CCC(=O)OCC=O, [CH2]C=C + O=[C]OCC=O, 336.4

formyl: NC(C=O)C(=O)OCC(F)(F)F, N[C](C=O)C(=O)OCC(F)(F)F + [H], 285.6
vinyl: C=CC(N)C(=O)OCC(F)(F)F, C=C[C](N)C(=O)OCC(F)(F)F + [H], 291.7
acetyl: CC(=O)C(N)C(=O)OCC(F)(F)F, CC(=O)[C](N)C(=O)OCC(F)(F)F + [H], 292.3
carbamoyl: NC(=O)C(N)C(=O)OCC(F)(F)F, N[C](C(N)=O)C(=O)OCC(F)(F)F + [H], 296.7
ethynyl: C#CC(N)C(=O)OCC(F)(F)F, C#C[C](N)C(=O)OCC(F)(F)F + [H], 296.8
acetamido: CC(=O)NC(N)C(=O)OCC(F)(F)F, CC(=O)N[C](N)C(=O)OCC(F)(F)F + [H], 308.9
methoxycarbonyl: COC(=O)C(N)C(=O)OCC(F)(F)F, COC(=O)[C](N)C(=O)OCC(F)(F)F + [H], 310.5
carboxy: NC(C(=O)O)C(=O)OCC(F)(F)F, N[C](C(=O)O)C(=O)OCC(F)(F)F + [H], 317.0
cyclopropyl: NC(C(=O)OCC(F)(F)F)C1CC1, N[C](C(=O)OCC(F)(F)F)C1CC1 + [H], 325.1
aminomethyl: NCC(N)C(=O)OCC(F)(F)F, NC[C](N)C(=O)OCC(F)(F)F + [H], 325.7
methyl: CC(N)C(=O)OCC(F)(F)F, C[C](N)C(=O)OCC(F)(F)F + [H], 326.7
mercapto: NC(S)C(=O)OCC(F)(F)F, N[C](S)C(=O)OCC(F)(F)F + [H], 327.1
benzyl: NC(Cc1ccccc1)C(=O)OCC(F)(F)F, N[C](Cc1ccccc1)C(=O)OCC(F)(F)F + [H], 330.2
methylthio: CSC(N)C(=O)OCC(F)(F)F, CS[C](N)C(=O)OCC(F)(F)F + [H], 333.1
hydroxymethyl: NC(CO)C(=O)OCC(F)(F)F, N[C](CO)C(=O)OCC(F)(F)F + [H], 335.1
methoxy: COC(N)C(=O)OCC(F)(F)F, CO[C](N)C(=O)OCC(F)(F)F + [H], 337.5
trifluoromethyl: NC(C(=O)OCC(F)(F)F)C(F)(F)F, N[C](C(=O)OCC(F)(F)F)C(F)(F)F + [H], 344.1
chloro: NC(Cl)C(=O)OCC(F)(F)F, N[C](Cl)C(=O)OCC(F)(F)F + [H], 350.7
bromo: NC(Br)C(=O)OCC(F)(F)F, N[C](Br)C(=O)OCC(F)(F)F + [H], 361.7
fluoro: NC(F)C(=O)OCC(F)(F)F, N[C](F)C(=O)OCC(F)(F)F + [H], 366.0